A distorted molecule, calculated forces (eV/Å, ±0.009) and positions (Å). Atoms in the order of the SMILES, hydrogens last

N[C@@H](C[C@@H]1CO1)c1ccccc1:

Energy above the relaxed shape: 3.531 eV

25
forces, positions
N 1.814 -1.137 2.352 2.276 -0.648 0.848
C 0.054 -6.827 -1.269 1.223 0.127 0.188
C -1.089 -4.104 1.511 1.042 -0.584 -1.230
C 4.720 0.507 2.177 0.036 0.040 -2.166
C -0.700 0.811 -3.965 0.287 0.139 -3.519
O -1.563 -2.158 -0.895 0.605 1.346 -2.678
C 0.377 -0.303 0.757 -0.042 0.144 0.916
C -1.267 3.794 -2.081 -0.420 -0.937 1.689
C -2.206 -2.164 3.593 -1.646 -0.865 2.242
C -2.799 3.688 -2.033 -2.309 0.293 2.376
C -3.779 -2.754 4.307 -1.888 1.450 1.549
C 5.402 -0.144 -2.474 -0.821 1.314 0.852
H -1.499 0.436 -1.352 3.245 -0.793 0.506
H -1.458 0.236 -0.449 2.597 -0.334 1.782
H 1.905 6.695 -1.414 1.596 0.973 -0.033
H -0.240 0.683 -0.115 2.020 -0.818 -1.674
H 0.823 3.507 -0.625 0.652 -1.816 -0.963
H -3.826 0.533 1.255 -0.881 0.043 -1.784
H -0.534 0.408 -0.040 1.186 -0.364 -3.907
H 2.471 0.186 1.926 -0.647 0.198 -4.291
H 2.876 -3.938 0.103 0.080 -1.775 1.748
H 0.780 0.702 -0.979 -2.081 -1.708 2.859
H 1.590 -0.269 -0.157 -3.353 0.368 2.807
H -1.147 1.606 0.136 -2.384 2.352 1.618
H -0.703 0.005 -0.270 -0.286 2.136 0.372